# Computed torsional profiles of C[N+](C)([O-])CCBr (isolated molecules, the rest relaxed at each angle, atoms numbered as in the SMILES, hydrogens last, ±0.4 kJ/mol)

C1-N2-C5-C6 angle (degrees)  relative energy (kJ/mol)
0                            31
30                           16
60                           1
90                           3
120                          12
150                          3
180                          1
210                          3
240                          12
270                          3
300                          1
330                          16